Proton affinities, calculated (gas phase, 298.15 K, ±2 kJ/mol)

**CPc1ccc([N+](=O)[O-])cc1**

ion formed	atom	proton affinity (kJ/mol)
C[PH2+]c1ccc([N+](=O)[O-])cc1	P	880.4

**CPc1ccco1**

ion formed	atom	proton affinity (kJ/mol)
C[PH2+]c1ccco1	P	895.3